## Calculated electron affinities of radicals (isolated molecules, 298.15 K, from a machine-learned potential, ±2 kJ/mol)

radical	anion	electron affinity (kJ/mol)
COc1cc(C(C)(CS)C(O)c2ccccc2)nnc1N[O]	COc1cc(C(C)(CS)C(O)c2ccccc2)nnc1N[O-]	169
N#C[CH]c1ccccc1	N#C[CH-]c1ccccc1	189
O=C1OC(Br)C[C]1F	O=C1OC(Br)C[C-]1F	218
COc1cc(C(C)(CS)C(O)c2ccccc2)nnc1[N]O	COc1cc(C(C)(CS)C(O)c2ccccc2)nnc1[N-]O	224
[S]c1ccc(-c2ccccc2)s1	[S-]c1ccc(-c2ccccc2)s1	235
COc1cc(C(C)(C[S])C(O)c2ccccc2)nnc1NO	COc1cc(C(C)(C[S-])C(O)c2ccccc2)nnc1NO	267
C#CC1=NC(Br)=C[N]1	C#Cc1nc(Br)c[n-]1	303
[C]#Cc1nc(Br)c[nH]1	[C-]#Cc1nc(Br)c[nH]1	338